## Computed proton affinities (isolated molecules, 298.15 K, ±2 kJ/mol)

### OCCC1NC1CO

ion formed	atom	proton affinity (kJ/mol)
OCCC1[NH2+]C1CO	N	980.2

### OCCC1NCCCO1

ion formed	atom	proton affinity (kJ/mol)
OCCC1[NH2+]CCCO1	N	969.1
OCCC1NCCC[OH+]1	O	901.3